## Computed conformers of N#CCC/C=C\C(F)F (isolated molecules, atoms numbered as in the SMILES, hydrogens last, machine-learned potential, ±0.1 kcal/mol)

{"conformer": "1", "shape": "C2-C3-C4-C5 59°; C3-C4-C5-C6 101°; C5-C6-C7-F8 -56°", "delta_e_kcal_per_mol": 0.00}
{"conformer": "2", "shape": "C2-C3-C4-C5 -65°; C3-C4-C5-C6 107°; C5-C6-C7-F8 -178°", "delta_e_kcal_per_mol": 0.07}
{"conformer": "3", "shape": "C2-C3-C4-C5 -176°; C3-C4-C5-C6 -101°; C5-C6-C7-F8 65°", "delta_e_kcal_per_mol": 0.30}
{"conformer": "4", "shape": "C2-C3-C4-C5 -177°; C3-C4-C5-C6 -116°; C5-C6-C7-F8 -128°", "delta_e_kcal_per_mol": 0.31}
{"conformer": "5", "shape": "C2-C3-C4-C5 175°; C3-C4-C5-C6 103°; C5-C6-C7-F8 67°", "delta_e_kcal_per_mol": 1.00}